Computed bonds broken and formed (isolated molecules, 298.15 K, bond dissociation enthalpies in kcal/mol, machine-learned potential, ±0.6 kcal/mol)

CC(=O)CC(O)c1ccncc1 + ammonia (N) -> NC(=O)CC(O)c1ccncc1 + methane (C): ΔH -12.3 kcal/mol
  broken: C-C in CC(=O)CC(O)c1ccncc1 86.3, N-H in ammonia (N) 107.2
  formed: C-N in NC(=O)CC(O)c1ccncc1 101.1, C-H in methane (C) 104.7